**Enthalpies of isomers, computed (gas phase, 298.15 K, ±0.01 eV)**

C6H12O4S2:

| isomer | enthalpy above the lowest of these (eV) |
| --- | --- |
| CO[C@H]1COCS[C@@H]1S(C)(=O)=O | 0.000 |
| CO[C@H]1COCS[C@H]1S(C)(=O)=O | 0.024 |

C8H11P:

| isomer | enthalpy above the lowest of these (eV) |
| --- | --- |
| C#C/C=C/C=C/P(C)C | 0.000 |
| C#C/C=C/C=C\P(C)C | 0.039 |
| C#C/C=C\C=C/P(C)C | 0.031 |
| C#C/C=C\C=C\P(C)C | 0.051 |

C11H20O:

| isomer | enthalpy above the lowest of these (eV) |
| --- | --- |
| CC(=O)[C@@H]1CCC[C@@H](C)CCC1 | 0.007 |
| CC(=O)[C@@H]1CCC[C@H](C)CCC1 | 0.000 |

C11H13NO:

| isomer | enthalpy above the lowest of these (eV) |
| --- | --- |
| CC(=O)C/C=C/C=C\C=C\CC#N | 0.021 |
| CC(=O)C/C=C/C=C\C=C/CC#N | 0.038 |
| CC(=O)C/C=C/C=C/C=C\CC#N | 0.054 |
| CC(=O)C/C=C/C=C/C=C/CC#N | 0.000 |

C18H30N4O2:

| isomer | enthalpy above the lowest of these (eV) |
| --- | --- |
| CNc1nnccc1CN1CCC[C@H](OC[C@@H]2CCCCCO2)C1 | 0.089 |
| CNc1nnccc1CN1CCC[C@H](OC[C@H]2CCCCCO2)C1 | 0.000 |

C13H14F3N3O4:

| isomer | enthalpy above the lowest of these (eV) |
| --- | --- |
| FC(F)(F)O[C@H]1CC[C@@H](OCc2cccc3onnc23)NCO1 | 0.010 |
| FC(F)(F)O[C@H]1CC[C@H](OCc2cccc3onnc23)NCO1 | 0.000 |